## Computed conformers (gas phase, atoms numbered as in the SMILES, hydrogens last, ±0.004 eV)

### COCCC(=O)/N=C\CC(C)=O

| conformer | shape | ΔE (eV) |
| --- | --- | --- |
| 1 | C1-O2-C3-C4 177°; O2-C3-C4-C5 60°; C3-C4-C5-O6 -146°; C4-C5-N7-C8 -115°; N7-C8-C9-C10 118° | 0.000 |
| 2 | C1-O2-C3-C4 -65°; O2-C3-C4-C5 -51°; C3-C4-C5-O6 113°; C4-C5-N7-C8 110°; N7-C8-C9-C10 -109° | 0.037 |
| 3 | C1-O2-C3-C4 176°; O2-C3-C4-C5 -65°; C3-C4-C5-O6 -43°; C4-C5-N7-C8 -109°; N7-C8-C9-C10 -110° | 0.041 |
| 4 | C1-O2-C3-C4 173°; O2-C3-C4-C5 -67°; C3-C4-C5-O6 -40°; C4-C5-N7-C8 -101°; N7-C8-C9-C10 122° | 0.051 |

### COC(=O)[C@@H](N)C(=O)OCSC

| conformer | shape | ΔE (eV) |
| --- | --- | --- |
| 1 | C1-O2-C3-O4 -2°; O2-C3-C5-N6 -167°; C3-C5-N6-H17 -57°; C3-C5-C7-O8 113°; C5-C7-O9-C10 176° | 0.000 |
| 2 | C1-O2-C3-O4 1°; O2-C3-C5-N6 -11°; C3-C5-N6-H17 -40°; C3-C5-C7-O8 -96°; C5-C7-O9-C10 -167° | 0.018 |
| 3 | C1-O2-C3-O4 -4°; O2-C3-C5-N6 139°; C3-C5-N6-H17 42°; C3-C5-C7-O8 -136°; C5-C7-O9-C10 178° | 0.021 |
| 4 | C1-O2-C3-O4 -3°; O2-C3-C5-N6 176°; C3-C5-N6-H17 51°; C3-C5-C7-O8 -37°; C5-C7-O9-C10 170° | 0.038 |
| 5 | C1-O2-C3-O4 -1°; O2-C3-C5-N6 -59°; C3-C5-N6-H17 67°; C3-C5-C7-O8 -127°; C5-C7-O9-C10 -177° | 0.061 |